# Computed geometry (isolated molecules, Å, at the energy minimum)

20
C6H8N4O2
N 1.04 -0.75 -1.10
C -1.57 0.96 1.40
C 1.71 0.03 -2.13
N -0.17 1.12 -0.50
H -1.53 -0.93 2.42
O -2.83 2.74 2.08
H 1.91 -0.63 -2.98
H 2.51 -1.99 -0.26
N -2.51 1.58 2.30
N -0.28 -0.92 0.78
H 1.80 -2.55 -1.78
O -2.93 0.91 3.23
H 2.66 0.42 -1.76
H -1.33 2.70 0.15
H 1.08 0.85 -2.44
C 0.18 -0.16 -0.25
C -1.04 1.67 0.33
C -1.15 -0.35 1.59
H 0.87 -2.65 -0.26
C 1.59 -2.06 -0.83
SMILES: CN(C)c1ncc([N+](=O)[O-])cn1

16
C6H5BrN2O2
C -0.78 -1.11 -0.59
H -0.42 2.15 2.75
H 2.43 -0.12 -0.70
C -1.06 2.26 1.88
N -0.70 -2.18 -1.38
C 0.32 -0.32 -0.31
H -2.11 2.31 2.17
H -1.76 -0.88 -0.19
H -0.77 3.16 1.34
N 1.64 -1.76 -1.67
O -0.96 1.11 1.04
O 1.23 1.58 0.81
C 0.51 -2.44 -1.86
C 1.53 -0.69 -0.88
C 0.27 0.89 0.56
Br 0.64 -3.95 -2.97
SMILES: COC(=O)c1cnc(Br)nc1

20
C7H7N3O3
C -0.74 1.82 0.65
N -1.08 3.43 2.40
O -1.87 3.91 0.32
N -0.92 1.49 -0.62
C -0.43 0.31 -1.00
C 1.10 -3.40 -2.20
H -0.57 0.03 -2.03
H 2.18 -3.43 -2.05
N -0.12 1.10 1.59
H 0.87 -0.69 1.93
C -1.29 3.17 1.09
H 0.64 -4.20 -1.64
O 1.38 -2.57 0.28
H 0.86 -3.47 -3.26
O 0.58 -2.13 -1.78
C 0.37 -0.08 1.20
C 0.80 -1.85 -0.49
H -0.58 2.78 2.96
C 0.23 -0.53 -0.11
H -1.40 4.31 2.77
SMILES: COC(=O)c1cnc(C(N)=O)nc1

23
C9H10N2O2
C 1.63 -4.40 0.95
H -2.63 2.39 0.39
O 2.51 -2.31 -0.37
C -0.97 3.79 -0.13
C 1.03 0.11 -0.59
H -2.54 3.76 -1.70
H -1.09 -1.73 1.26
H 1.82 -4.80 -0.04
C -1.68 2.46 -0.13
H 0.11 3.75 -0.09
C -0.67 -0.90 0.70
H -0.97 2.94 -2.16
H 2.58 -4.19 1.43
C -0.88 1.23 -0.06
C 1.42 -2.22 0.15
O 0.85 -3.20 0.86
H 1.04 -5.09 1.54
N -1.40 0.21 0.63
H -1.44 4.59 0.41
N 0.31 1.23 -0.68
H 1.99 0.09 -1.09
C -1.62 3.30 -1.38
C 0.58 -1.01 0.10
SMILES: COC(=O)c1cnc(C2CC2)nc1

20
C7H8N2O3
H -2.98 -0.02 2.34
O -3.42 0.83 2.50
H 3.76 -1.88 -1.43
C -2.71 1.78 1.75
C 1.60 -0.44 -1.16
O 2.31 0.23 -1.86
C -1.56 1.18 0.98
C -0.36 -0.67 0.43
H 2.67 -2.19 -2.79
H 2.81 -3.39 -1.48
H -3.37 2.27 1.03
N -0.83 2.01 0.23
C 0.46 0.10 -0.38
C 0.17 1.47 -0.44
H -2.30 2.56 2.40
C 2.82 -2.34 -1.73
H 0.78 2.12 -1.05
H -0.20 -1.73 0.53
O 1.74 -1.76 -0.99
N -1.38 -0.14 1.11
SMILES: COC(=O)c1cnc(CO)nc1